# Isomers, calculated (gas phase, 298.15 K)

## C6H11N (±0.007 eV)

isomer	relative enthalpy (eV)
C/C(=C/N)C1CC1	0.000
C/C(=C\N)C1CC1	0.023

## C17H17NO3 (±0.04 eV)

isomer	relative enthalpy (eV)
CCCc1ccccc1OC(=O)c1cncc(C(C)=O)c1	0.000
C[C@H](c1ccc2c(c1)NCOC2)C1Oc2ccccc2O1	0.926
O=C(O)c1ccc(Oc2ccccc2)c(NCC2CC2)c1	0.802
C#CCOc1ccc(COc2c(O)cccc2CN)cc1	2.971

## C11H18N2OS2 (±0.03 eV)

isomer	relative enthalpy (eV)
CSCC(C)(C)CS[C@H]1Cc2[nH]ncc2O1	0.000
CS[C@H]1C[C@H](S)CCC[C@@](C#N)(/C=N/O)C1	0.685

## C15H16BrN3OS3 (±0.014 eV)

isomer	relative enthalpy (eV)
CC(C)(C)c1cc([C@H](S)[C@H](S)c2cc3cnsc3nc2Br)no1	0.043
CC(C)(C)c1cc([C@H](S)[C@@H](S)c2cc3cnsc3nc2Br)no1	0.000

## C8H10N4O (±0.01 eV)

isomer	relative enthalpy (eV)
NC(=O)[C@H]1c2cccnc2N[C@H]1N	0.085
NC(=O)[C@H]1c2cccnc2N[C@@H]1N	0.000

## C13H18O6S (±0.013 eV)

isomer	relative enthalpy (eV)
C=C[C@H]1CO[C@H]2CO[C@@](O[C@H]3CCCO3)(C(=O)O)S[C@H]12	0.184
C=C[C@H]1CO[C@H]2CO[C@@](O[C@H]3CCCO3)(C(=O)O)S[C@@H]12	0.062
C=C[C@H]1CO[C@H]2CO[C@@](O[C@@H]3CCCO3)(C(=O)O)S[C@@H]12	0.000
C=C[C@H]1CO[C@H]2CO[C@](O[C@H]3CCCO3)(C(=O)O)S[C@@H]12	0.028

## C10H17NO2 (±0.01 eV)

isomer	relative enthalpy (eV)
CO/C(C[C@H]1CO1)=N\CC1CCC1	0.155
CO/C(C[C@H]1CO1)=N/CC1CCC1	0.000

## C8H6N6O5 (±0.04 eV)

isomer	relative enthalpy (eV)
O=C(Nc1cc([N+](=O)[O-])cnc1CO)c1nnno1	0.915
O=C(O)c1n[nH]nc1OCc1cncnc1[N+](=O)[O-]	0.000